Calculated vibrations (isolated molecules, harmonic)

O=C[C@H](Cl)CC1CC1, C6H9ClO:

Frequencies (harmonic, cm-1): 50, 75, 102, 136, 219, 296, 338, 399, 447, 604, 708, 788, 810, 842, 881, 929, 941, 1007, 1050, 1051, 1079, 1109, 1143, 1165, 1204, 1224, 1238, 1278, 1293, 1375, 1410, 1435, 1472, 1479, 1520, 1782, 2967, 3045, 3063, 3096, 3140, 3149, 3176, 3229, 3244
Zero-point energy: 87.2 kcal/mol
Entropy at 298.15 K (vibrations below 60 cm^-1 counted as 60): 391.7 J/(mol K)
Rotational constants (GHz): 2.388, 1.073, 0.815

chloroacetylene (C#CCl), C2HCl:

Frequencies (harmonic, cm-1): 329, 329, 620, 621, 757, 2154, 3470
Zero-point energy: 11.8 kcal/mol
Entropy at 298.15 K (vibrations below 60 cm^-1 counted as 60): 241.5 J/(mol K)
Rotational constants (GHz): 5.695, 5.695